**Calculated reaction energies (gas phase, 298.15 K, machine-learned potential, ±2 kJ/mol)**

{"reaction": "CS(=O)PCF + ClCl ⇌ O=S(CCl)PCF + Cl", "reaction_enthalpy_kj_per_mol": -96.6}
{"reaction": "CS(=O)PCF + ClCl ⇌ CS(=O)PC(F)Cl + Cl", "reaction_enthalpy_kj_per_mol": -114.5}
{"reaction": "C=C(C)CC(=O)SC + Br ⇌ CSC(=O)CC(C)CBr", "reaction_enthalpy_kj_per_mol": -68.2}
{"reaction": "C=C(C)CC(=O)SC + Cl ⇌ CSC(=O)CC(C)(C)Cl", "reaction_enthalpy_kj_per_mol": -70.8}
{"reaction": "CC(C)CC=CCl + O ⇌ CC(C)CC(O)CCl", "reaction_enthalpy_kj_per_mol": -49.2}
{"reaction": "CC(C)CC=CCl + ClCl ⇌ CC(C)(Cl)CC=CCl + Cl", "reaction_enthalpy_kj_per_mol": -141.3}
{"reaction": "CC1CC(=O)N(Cl)C1 + ClCl ⇌ CC1CC(=O)N(Cl)C1Cl + Cl", "reaction_enthalpy_kj_per_mol": -132.7}
{"reaction": "CC1CC(=O)N(Cl)C1 + ClCl ⇌ CC1CN(Cl)C(=O)C1Cl + Cl", "reaction_enthalpy_kj_per_mol": -110.4}
{"reaction": "C#CCC=CCBr + [H][H] ⇌ C=CCC=CCBr", "reaction_enthalpy_kj_per_mol": -169.2}
{"reaction": "C#CCC=CCBr + BrBr ⇌ C#CCC(Br)C(Br)CBr", "reaction_enthalpy_kj_per_mol": -121.7}
{"reaction": "CCOC(=O)COO + C ⇌ CCOC=O + CCOO", "reaction_enthalpy_kj_per_mol": 34.6}
{"reaction": "CCOC(=O)COO ⇌ CCOC(=O)C=O + O", "reaction_enthalpy_kj_per_mol": -212.0}
{"reaction": "CCOC1CCCC1S + ClCl ⇌ CCOC1CCC(Cl)C1S + Cl", "reaction_enthalpy_kj_per_mol": -130.2}
{"reaction": "CCOC1CCCC1S + ClCl ⇌ CCOC1CCCC1(S)Cl + Cl", "reaction_enthalpy_kj_per_mol": -125.6}
{"reaction": "C#Cc1conc1NC + ClCl ⇌ C#Cc1conc1NCCl + Cl", "reaction_enthalpy_kj_per_mol": -122.5}
{"reaction": "C#Cc1conc1NC + ClCl ⇌ C#Cc1c(NC)noc1Cl + Cl", "reaction_enthalpy_kj_per_mol": -111.3}
{"reaction": "C=CCSC=CBr + BrBr ⇌ BrC=CSCC(Br)CBr", "reaction_enthalpy_kj_per_mol": -118.0}
{"reaction": "C=CCSC=CBr + O ⇌ CC(O)CSC=CBr", "reaction_enthalpy_kj_per_mol": -56.5}
{"reaction": "C=CCCCNC(C)=O + [H][H] ⇌ CCCCCNC(C)=O", "reaction_enthalpy_kj_per_mol": -123.3}
{"reaction": "C=CCCCNC(C)=O + O ⇌ C=CCCCN + CC(=O)O", "reaction_enthalpy_kj_per_mol": 27.7}
{"reaction": "O=C(O)CCCO + CN ⇌ CNC(=O)CCCO + O", "reaction_enthalpy_kj_per_mol": -29.6}
{"reaction": "O=C(O)CCCO ⇌ O=CCCC(=O)O + [H][H]", "reaction_enthalpy_kj_per_mol": 70.8}